## Bonds broken and formed (computed, isolated molecules, 298.15 K, bond dissociation enthalpies in kcal/mol, machine-learned potential, ±0.6 kcal/mol)

CSc1cccc(C=CCC(C)=O)c1 + hydrogen bromide, Br → bromomethane, CBr + CSc1cccc(C=CCC=O)c1
Broken: C-C in CSc1cccc(C=CCC(C)=O)c1 84.2, Br-H in hydrogen bromide, Br 87.2
Formed: C-Br in bromomethane, CBr 70.2, C-H in CSc1cccc(C=CCC=O)c1 89.0
ΔH = 171.4 - 159.2 = 12.2 kcal/mol